**Reaction thermochemistry, calculated (isolated molecules, 298.15 K, from a machine-learned potential, ±0.03 eV)**

reaction: type; reaction enthalpy (eV); ΔG (eV); log10 K
C#CC1CC(C=O)OC1=O + methanol, CO → C#CC1CC(C(O)OC)OC1=O: addition of methanol to the carbonyl group; -0.724; -0.149; 2.5
C#CC1CC(C=O)OC1=O + chlorine, ClCl → C#CC1C(=O)OC(C=O)C1Cl + hydrogen chloride, Cl: chlorination of a saturated carbon; -1.160; -1.133; 19.2
CC(=CC(F)F)C(F)F + water, O → CC(C(F)F)C(O)C(F)F: addition of water to the C=C bond; -0.510; 0.024; -0.4
CC(=CC(F)F)C(F)F + bromine, BrBr → CC(Br)(C(F)F)C(Br)C(F)F: addition of bromine to the C=C bond; -1.012; -0.441; 7.5
NC1C=COC=C1 + hydrogen bromide, Br → NC1C=COC(Br)C1: addition of hydrogen bromide to the C=C bond; -0.618; -0.138; 2.3
NC1C=COC=C1 + water, O → NC1C=COCC1O: addition of water to the C=C bond; -0.374; 0.136; -2.3